Calculated proton affinities (isolated molecules, 298.15 K, ±0.5 kcal/mol):

CN(CS)C(=O)CN:

| ion formed | atom | proton affinity (kcal/mol) |
| --- | --- | --- |
| CN(CS)C(=[OH+])CN | O | 222.9 |
| CN(CS)C(=O)C[NH3+] | N | 222.6 |

CC(=O)OCC(=O)CS:

| ion formed | atom | proton affinity (kcal/mol) |
| --- | --- | --- |
| CC(=[OH+])OCC(=O)CS | O | 202.7 |
| CC(=O)OCC(=[OH+])CS | O | 202.5 |
| CC(=O)OCC(=O)C[SH2+] | S | 194.5 |
| CC(=O)[OH+]CC(=O)CS | O | 186.9 |

OB(O)OCF:

| ion formed | atom | proton affinity (kcal/mol) |
| --- | --- | --- |
| OB([OH2+])OCF | O | 178.6 |
| OB(O)[OH+]CF | O | 178.3 |